Calculated effects of one substituent (gas phase, 298.15 K, ±0.4 to 0.9 kcal/mol)

**Bond dissociation enthalpy**

substituent,molecule,product,bond dissociation enthalpy (kcal/mol)
methylsulfonyl,CS(=O)(=O)c1ccccc1,CS(=O)(=O)c1cc[c]cc1 + [H],113.0
ethynyl,C#Cc1ccccc1,C#Cc1cc[c]cc1 + [H],113.0
carboxy,O=C(O)c1ccccc1,O=C(O)c1cc[c]cc1 + [H],112.8
methoxycarbonyl,COC(=O)c1ccccc1,COC(=O)c1cc[c]cc1 + [H],112.8
chloro,Clc1ccccc1,Clc1cc[c]cc1 + [H],113.4

substituent,molecule,product,bond dissociation enthalpy (kcal/mol)
H,O=CCCC(=O)O,O=C[CH]CC(=O)O + [H],92.2
cyano,N#CC(=O)CCC(=O)O,N#CC(=O)[CH]CC(=O)O + [H],92.3
methylthio,CSC(=O)CCC(=O)O,CSC(=O)[CH]CC(=O)O + [H],94.2
mercapto,O=C(O)CCC(=O)S,O=C(S)[CH]CC(=O)O + [H],94.0
4-(trifluoromethyl)phenyl,O=C(O)CCC(=O)c1ccc(C(F)(F)F)cc1,O=C(O)C[CH]C(=O)c1ccc(C(F)(F)F)cc1 + [H],93.1

**Loss of hydrogen chloride**

substituent,molecule,product,reaction enthalpy (kcal/mol)
4-chlorophenyl,N#Cc1ccc(C(Cl)Cc2ccc(Cl)cc2)cc1,N#Cc1ccc(C=Cc2ccc(Cl)cc2)cc1 + Cl,9.9
propynyl,CC#CCC(Cl)c1ccc(C#N)cc1,CC#CC=Cc1ccc(C#N)cc1 + Cl,9.0
mercapto,N#Cc1ccc(C(Cl)CS)cc1,N#Cc1ccc(C=CS)cc1 + Cl,11.4
bromo,N#Cc1ccc(C(Cl)CBr)cc1,N#Cc1ccc(C=CBr)cc1 + Cl,13.6
2-oxopropyl,CC(=O)CCC(Cl)c1ccc(C#N)cc1,CC(=O)CC=Cc1ccc(C#N)cc1 + Cl,13.7